Calculated conformers (isolated molecules, atoms numbered as in the SMILES, hydrogens last, from a machine-learned potential, ±0.1 kcal/mol)

O=S(=O)(NC1CCCC1)C1CCCCC1:

conformer: shape, energy above the lowest (kcal/mol)
1: O1-S2-N4-C5 143°; S2-N4-C5-C6 71°; O1-S2-C10-C11 -71°; S2 on C10 equatorial, 0.00
2: O1-S2-N4-C5 -146°; S2-N4-C5-C6 171°; O1-S2-C10-C11 72°; S2 on C10 equatorial, 0.54
3: O1-S2-N4-C5 138°; S2-N4-C5-C6 159°; O1-S2-C10-C11 172°; S2 on C10 equatorial, 0.60
4: O1-S2-N4-C5 -7°; S2-N4-C5-C6 -164°; O1-S2-C10-C11 -180°; S2 on C10 equatorial, 0.73
5: O1-S2-N4-C5 15°; S2-N4-C5-C6 -79°; O1-S2-C10-C11 -178°; S2 on C10 equatorial, 0.79

NC(=O)c1cccc(NC(=O)CBr)c1:

1: H15-N1-C2-O3 -165°; N1-C2-C4-C5 -165°; C7-C8-N9-C10 172°; C8-N9-C10-O11 1°; N9-C10-C12-Br13 -2°, 0.00
2: H15-N1-C2-O3 161°; N1-C2-C4-C5 -17°; C7-C8-N9-C10 0°; C8-N9-C10-O11 0°; N9-C10-C12-Br13 1°, 0.24
3: H15-N1-C2-O3 -157°; N1-C2-C4-C5 -157°; C7-C8-N9-C10 0°; C8-N9-C10-O11 1°; N9-C10-C12-Br13 -3°, 1.15
4: H15-N1-C2-O3 158°; N1-C2-C4-C5 -25°; C7-C8-N9-C10 173°; C8-N9-C10-O11 1°; N9-C10-C12-Br13 3°, 1.75

CSc1ccc2ccc(S)nc2c1:

1: C1-S2-C3-C4 179°; C8-C9-S10-H21 -180°, 0.00
2: C1-S2-C3-C4 -178°; C8-C9-S10-H21 0°, 1.01
3: C1-S2-C3-C4 -57°; C8-C9-S10-H21 -180°, 2.05
4: C1-S2-C3-C4 57°; C8-C9-S10-H21 1°, 3.17

Cl[C@H]1CCC[C@@H](Br)O1:

1: Cl1 on C2 axial; Br7 on C6 axial, 0.00
2: Cl1 on C2 equatorial; Br7 on C6 equatorial, 2.24
3: differs in other angles, 3.98
4: differs in other angles, 4.34

CS(=O)(=O)C(=O)CC(=O)c1ccco1:

1: C1-S2-C5-O6 -52°; S2-C5-C7-C8 -76°; C5-C7-C8-O9 -10°; C7-C8-C10-C11 179°, 0.00
2: C1-S2-C5-O6 3°; S2-C5-C7-C8 -169°; C5-C7-C8-O9 -110°; C7-C8-C10-C11 -178°, 0.05
3: C1-S2-C5-O6 4°; S2-C5-C7-C8 -165°; C5-C7-C8-O9 -112°; C7-C8-C10-C11 -179°, 0.06
4: C1-S2-C5-O6 -2°; S2-C5-C7-C8 146°; C5-C7-C8-O9 107°; C7-C8-C10-C11 -2°, 0.46

CO/C=C/C=C/CCO:

1: C1-O2-C3-C4 0°; C3-C4-C5-C6 179°; C5-C6-C7-C8 -108°; C6-C7-C8-O9 63°; C7-C8-O9-H21 -48°, 0.00
2: C1-O2-C3-C4 -1°; C3-C4-C5-C6 179°; C5-C6-C7-C8 -110°; C6-C7-C8-O9 -61°; C7-C8-O9-H21 69°, 1.58
3: C1-O2-C3-C4 0°; C3-C4-C5-C6 179°; C5-C6-C7-C8 -117°; C6-C7-C8-O9 -177°; C7-C8-O9-H21 -179°, 1.63
4: C1-O2-C3-C4 -172°; C3-C4-C5-C6 -179°; C5-C6-C7-C8 108°; C6-C7-C8-O9 -63°; C7-C8-O9-H21 50°, 1.91
5: C1-O2-C3-C4 0°; C3-C4-C5-C6 -180°; C5-C6-C7-C8 4°; C6-C7-C8-O9 -65°; C7-C8-O9-H21 -53°, 2.60